**Computed bonds broken and formed (isolated molecules, 298.15 K, bond dissociation enthalpies in kcal/mol, ±0.5 kcal/mol)**

C#Cc1conn1 + C → C#CC + c1conn1
Broken: C-C in C#Cc1conn1 146.8, C-H in C 104.7
Formed: C-C in C#CC 126.2, C-H in c1conn1 122.2
ΔH = 251.5 - 248.4 = 3.1 kcal/mol